# Electron affinities of radicals (calculated, isolated molecules, 298.15 K, ±0.02 eV)

radical	anion	electron affinity (eV)
[CH2]C(=O)c1c[nH]c(=O)nc1N	[CH2-]C(=O)c1c[nH]c(=O)nc1N	2.678
CC(=O)C1=C[N]C(=O)N=C1N	CC(=O)c1c[n-]c(=O)nc1N	3.748
CC(=O)c1c[nH]c(=O)nc1[NH]	CC(=O)c1c[nH]c(=O)nc1[NH-]	3.543